Computed heats of reaction (isolated molecules, 298.15 K, ±3 kJ/mol)

{"reaction": "CSC1CC(C#N)C(=O)O1 + C → C#N + CSC1CC(C)C(=O)O1", "type": "exchange of groups with methane", "heat_of_reaction_kj_per_mol": 13}